# Computed effects of one substituent (gas phase, 298.15 K, ±0.5 kcal/mol)

## Bond dissociation enthalpy

substituent: molecule, product, bond dissociation enthalpy (kcal/mol)
2-hydroxyethyl: OCCCCCC(F)F, OCC[CH]CCC(F)F + [H], 98.8
chloromethyl: FC(F)CCCCCl, FC(F)CC[CH]CCl + [H], 98.3
amino: NCCCC(F)F, N[CH]CCC(F)F + [H], 91.4
H: CCCC(F)F, [CH2]CCC(F)F + [H], 101.5
difluoromethyl: FC(F)CCCC(F)F, FC(F)[CH]CCC(F)F + [H], 101.7
2-thienyl: FC(F)CCCc1cccs1, FC(F)CC[CH]c1cccs1 + [H], 85.3
chloro: FC(F)CCCCl, FC(F)CC[CH]Cl + [H], 97.5

4-(trifluoromethyl)phenyl: CC(C)CC(F)c1ccc(C(F)(F)F)cc1, [CH2]C(C)C + F[CH]c1ccc(C(F)(F)F)cc1, 79.8
methyl: CC(C)CC(C)F, [CH2]C(C)C + C[CH]F, 91.0
propargyl: C#CCC(F)CC(C)C, C#CC[CH]F + [CH2]C(C)C, 92.9
difluoromethyl: CC(C)CC(F)C(F)F, [CH2]C(C)C + F[CH]C(F)F, 93.7
acetyl: CC(=O)C(F)CC(C)C, CC(=O)[CH]F + [CH2]C(C)C, 83.2
H: CC(C)CCF, [CH2]C(C)C + [CH2]F, 91.2

## Oxidation of the sulfur atom with hydrogen peroxide with OO

substituent: molecule, product, reaction enthalpy (kcal/mol)
H: CSCc1cccs1, CS(=O)Cc1cccs1 + O, -52.6
4-pyridyl: c1csc(CSCc2ccncc2)c1, O=S(Cc1ccncc1)Cc1cccs1 + O, -51.5
trimethylsilyl: C[Si](C)(C)CSCc1cccs1, C[Si](C)(C)CS(=O)Cc1cccs1 + O, -52.8
4-fluorophenyl: Fc1ccc(CSCc2cccs2)cc1, O=S(Cc1ccc(F)cc1)Cc1cccs1 + O, -51.9
2-oxopropyl: CC(=O)CCSCc1cccs1, CC(=O)CCS(=O)Cc1cccs1 + O, -51.9
carboxymethyl: O=C(O)CCSCc1cccs1, O=C(O)CCS(=O)Cc1cccs1 + O, -52.0